Calculated positions (bohr), a relaxed molecule. Atoms in the order of the SMILES, hydrogens last

24
C9H9F3N2O
N -3.230 6.864 0.693
C -1.718 4.709 0.511
C -0.449 3.776 2.627
C 1.138 1.700 2.410
C 1.502 0.506 0.092
C 3.159 -1.750 -0.045
N 3.766 -2.751 -2.578
C 2.252 -4.255 -0.929
O -0.244 -4.527 -1.827
C -1.889 -5.407 -0.109
F -4.146 -5.486 -1.163
F -1.298 -7.746 0.669
F -2.014 -3.975 1.959
C 0.243 1.446 -2.020
C -1.342 3.521 -1.816
H -3.982 7.146 2.416
H -4.555 6.998 -0.664
H -0.701 4.688 4.441
H 2.098 0.995 4.074
H 4.634 -1.831 1.373
H 5.551 -3.420 -2.692
H 2.998 -5.978 -0.121
H 0.522 0.538 -3.827
H -2.298 4.241 -3.476

Bonds of each atom but hydrogen, with their lengths:
N1: C2 2.639, H16 1.901, H17 1.901
C2: N1 2.639, C3 2.638, C15 2.640
C3: C2 2.638, C4 2.622, H18 2.046
C4: C3 2.622, C5 2.633, H19 2.046
C5: C4 2.633, C6 2.802, C14 2.632
C6: C5 2.802, N7 2.790, C8 2.807, H20 2.048
N7: C6 2.790, C8 2.697, H21 1.910
C8: C6 2.807, N7 2.697, O9 2.667, H22 2.044
O9: C8 2.667, C10 2.536
C10: O9 2.536, F11 2.492, F12 2.535, F13 2.519
F11: C10 2.492
F12: C10 2.535
F13: C10 2.519
C14: C5 2.632, C15 2.619, H23 2.041
C15: C2 2.640, C14 2.619, H24 2.046

Aromatic bonds: C2:C3, C2:C15, C3:C4, C4:C5, C5:C14, C14:C15

SMILES: Nc1ccc([C@@H]2N[C@@H]2OC(F)(F)F)cc1